**Conformers (calculated, gas phase, atoms numbered as in the SMILES, hydrogens last, machine-learned potential, ±0.004 eV)**

**O/N=C/N1CN[C@H]2CCCC[C@@H]21**

| conformer | shape | ΔE (eV) |
| --- | --- | --- |
| 1 | H13-O1-N2-C3 180°; N2-C3-N4-C5 15°; N6 on C7 equatorial; N4 on C12 equatorial | 0.000 |
| 2 | H13-O1-N2-C3 -179°; N2-C3-N4-C5 -151°; N6 on C7 equatorial; N4 on C12 equatorial | 0.027 |
| 3 | H13-O1-N2-C3 180°; N2-C3-N4-C5 -151° | 0.175 |
| 4 | H13-O1-N2-C3 -179°; N2-C3-N4-C5 13° | 0.186 |
| 5 | H13-O1-N2-C3 179°; N2-C3-N4-C5 13° | 0.241 |

**O/N=C\N1CN[C@H]2CCCC[C@H]21**

| conformer | shape | ΔE (eV) |
| --- | --- | --- |
| 1 | H13-O1-N2-C3 -177°; N2-C3-N4-C5 -40°; N6 on C7 equatorial; N4 on C12 axial | 0.000 |
| 2 | H13-O1-N2-C3 -180°; N2-C3-N4-C5 -35°; N6 on C7 axial; N4 on C12 equatorial | 0.009 |
| 3 | H13-O1-N2-C3 177°; N2-C3-N4-C5 180°; N6 on C7 axial; N4 on C12 equatorial | 0.024 |
| 4 | H13-O1-N2-C3 -178°; N2-C3-N4-C5 178°; N6 on C7 axial; N4 on C12 equatorial | 0.072 |
| 5 | H13-O1-N2-C3 179°; N2-C3-N4-C5 25°; N6 on C7 axial; N4 on C12 equatorial | 0.080 |

**O/N=C\N1CN[C@H]2CCCC[C@@H]21**

| conformer | shape | ΔE (eV) |
| --- | --- | --- |
| 1 | H13-O1-N2-C3 177°; N2-C3-N4-C5 39°; N6 on C7 equatorial; N4 on C12 equatorial | 0.000 |
| 2 | H13-O1-N2-C3 179°; N2-C3-N4-C5 40°; N6 on C7 equatorial; N4 on C12 equatorial | 0.058 |
| 3 | H13-O1-N2-C3 -179°; N2-C3-N4-C5 -160°; N6 on C7 equatorial; N4 on C12 equatorial | 0.090 |
| 4 | H13-O1-N2-C3 179°; N2-C3-N4-C5 -163°; N6 on C7 equatorial; N4 on C12 equatorial | 0.164 |

**O/N=C/N1CNC[C@H](C(F)(F)F)C1**

| conformer | shape | ΔE (eV) |
| --- | --- | --- |
| 1 | H14-O1-N2-C3 179°; N2-C3-N4-C5 -143°; C7-C8-C9-F10 58° | 0.000 |
| 2 | H14-O1-N2-C3 178°; N2-C3-N4-C5 145°; C7-C8-C9-F10 60° | 0.031 |
| 3 | H14-O1-N2-C3 -177°; N2-C3-N4-C5 -8°; C7-C8-C9-F10 60° | 0.046 |
| 4 | H14-O1-N2-C3 -179°; N2-C3-N4-C5 -145°; C7-C8-C9-F10 61° | 0.071 |
| 5 | H14-O1-N2-C3 179°; N2-C3-N4-C5 7°; C7-C8-C9-F10 -57° | 0.095 |

**O/N=C\N1CNC[C@H](C(F)(F)F)C1**

| conformer | shape | ΔE (eV) |
| --- | --- | --- |
| 1 | H14-O1-N2-C3 -177°; N2-C3-N4-C5 -44°; C7-C8-C9-F10 59° | 0.000 |
| 2 | H14-O1-N2-C3 178°; N2-C3-N4-C5 -180°; C7-C8-C9-F10 179° | 0.010 |
| 3 | H14-O1-N2-C3 -13°; N2-C3-N4-C5 -83°; C7-C8-C9-F10 59° | 0.164 |
| 4 | H14-O1-N2-C3 180°; N2-C3-N4-C5 -35°; C7-C8-C9-F10 55° | 0.170 |
| 5 | H14-O1-N2-C3 11°; N2-C3-N4-C5 -149°; C7-C8-C9-F10 59° | 0.180 |

**O/N=C/N1CO[C@H]2NCC[C@@]23CCS[C@H]13**

| conformer | shape | ΔE (eV) |
| --- | --- | --- |
| 1 | H16-O1-N2-C3 177°; N2-C3-N4-C5 10° | 0.000 |
| 2 | H16-O1-N2-C3 -176°; N2-C3-N4-C5 152° | 0.014 |
| 3 | H16-O1-N2-C3 178°; N2-C3-N4-C5 10° | 0.026 |
| 4 | H16-O1-N2-C3 -176°; N2-C3-N4-C5 154° | 0.042 |